Calculated bond dissociation enthalpy by substituent (isolated molecules, 298.15 K, ±0.5 kcal/mol):

substituent	molecule	product	bond dissociation enthalpy (kcal/mol)
acetyl	COCOCC(C)=O	[CH2]OC + CC(=O)C[O]	87.8
H	COCOC	C[O] + [CH2]OC	88.7
bromo	COCOCBr	[CH2]OC + [O]CBr	88.8
4-aminophenyl	COCOCc1ccc(N)cc1	[CH2]OC + Nc1ccc(C[O])cc1	89.1
fluoromethyl	COCOCCF	[CH2]OC + [O]CCF	89.6
difluoromethyl	COCOCC(F)F	[CH2]OC + [O]CC(F)F	89.6
cyano	COCOCC#N	[CH2]OC + N#CC[O]	91.3
methylsulfonyl	COCOCS(C)(=O)=O	[CH2]OC + CS(=O)(=O)C[O]	91.5

substituent	molecule	product	bond dissociation enthalpy (kcal/mol)
tert-butyl	CC(C)(C)c1ccc(C#N)nn1	CC(C)(C)c1[c]cc(C#N)nn1 + [H]	110.8
ethyl	CCc1ccc(C#N)nn1	CCc1[c]cc(C#N)nn1 + [H]	111.6
cyclopropyl	N#Cc1ccc(C2CC2)nn1	N#Cc1c[c]c(C2CC2)nn1 + [H]	111.9
benzyl	N#Cc1ccc(Cc2ccccc2)nn1	N#Cc1c[c]c(Cc2ccccc2)nn1 + [H]	112.1
aminomethyl	N#Cc1ccc(CN)nn1	N#Cc1c[c]c(CN)nn1 + [H]	112.4
chloro	N#Cc1ccc(Cl)nn1	N#Cc1c[c]c(Cl)nn1 + [H]	113.6
methoxy	COc1ccc(C#N)nn1	COc1[c]cc(C#N)nn1 + [H]	113.6
acetyl	CC(=O)c1ccc(C#N)nn1	CC(=O)c1[c]cc(C#N)nn1 + [H]	114.6